Enthalpies of isomers, computed (gas phase, 298.15 K)

C10H8N6O5S2 (±1.4 kJ/mol)

isomer	relative enthalpy (kJ/mol)
NS(=O)(=O)C(=O)c1cc(NC(=O)c2ncncn2)sc1/C=N/O	0.0
NS(=O)(=O)C(=O)c1cc(NC(=O)c2ncncn2)sc1/C=N\O	1.1

C10H18BNO4 (±1.1 kJ/mol)

isomer	relative enthalpy (kJ/mol)
NC1(C(=O)O[C@@H]2CC[C@H](B(O)O)C2)CCC1	0.0
NC1(C(=O)O[C@@H]2CC[C@@H](B(O)O)C2)CCC1	5.4

C10H13ClN4O4S (±1.3 kJ/mol)

isomer	relative enthalpy (kJ/mol)
CC[C@@]1(S(=O)(=O)Nc2[nH]nnc2C#COC)OC[C@H]1Cl	0.0
CC[C@@]1(S(=O)(=O)Nc2[nH]nnc2C#COC)OC[C@@H]1Cl	0.5

C6H9NO5 (±2 kJ/mol)

isomer	relative enthalpy (kJ/mol)
O=C(OC[N+](=O)[O-])[C@@H](O)C1CC1	0.0
C=C[C@@H](OC(=O)COC)[N+](=O)[O-]	27.9